## Calculated effects of one substituent (gas phase, 298.15 K, ±2 kJ/mol)

### Bond dissociation enthalpy

substituent: molecule; product; bond dissociation enthalpy (kJ/mol)
methyl: C#Cc1ccncc1C; C#Cc1[c]cncc1C + [H]; 478
aminomethyl: C#Cc1ccncc1CN; C#Cc1[c]cncc1CN + [H]; 478
H: (4-pyridyl)acetylene, C#Cc1ccncc1; C#Cc1[c]cncc1 + [H]; 479
ethynyl: C#Cc1ccncc1C#C; C#Cc1[c]cncc1C#C + [H]; 479
methoxycarbonyl: C#Cc1ccncc1C(=O)OC; C#Cc1[c]cncc1C(=O)OC + [H]; 480

carboxy: O=C(O)N1CCN(C2CC2)CC1; O=C(O)N1[CH]CN(C2CC2)CC1 + [H]; 371
H: C1CN(C2CC2)CCN1; [CH]1CN(C2CC2)CCN1 + [H]; 389
aminomethyl: NCN1CCN(C2CC2)CC1; NCN1[CH]CN(C2CC2)CC1 + [H]; 391
cyclopropyl: C1CC1N1CCN(C2CC2)CC1; [CH]1CN(C2CC2)CCN1C1CC1 + [H]; 392
mercapto: SN1CCN(C2CC2)CC1; SN1[CH]CN(C2CC2)CC1 + [H]; 397

### Deprotonation enthalpy

substituent: molecule; product; deprotonation enthalpy (kJ/mol)
nitro: NCC(O)C[N+](=O)[O-]; NCC(O)[CH-][N+](=O)[O-]; 1446
formyl: NCC(O)CC=O; NCC(O)[CH-]C=O; 1473
carboxy: NCC(O)CC(=O)O; NCC(O)[CH-]C(=O)O; 1493
methoxycarbonyl: COC(=O)CC(O)CN; COC(=O)[CH-]C(O)CN; 1513
methylsulfonyl: CS(=O)(=O)CC(O)CN; CS(=O)(=O)[CH-]C(O)CN; 1522